Enthalpies of isomers (calculated, isolated molecules, 298.15 K, machine-learned potential, ±0.3 kcal/mol)

**C9H18N2O**

isomer: ΔH relative to the lowest isomer listed (kcal/mol)
CC(=O)N[C@@H]1C[C@H]1NCC(C)C: 0.3
CC(=O)N[C@@H]1C[C@@H]1NCC(C)C: 0.0

**C17H18**

C#C[C@@H]1CC[C@H](Cc2ccccc2)[C@@H](C#C)C1: 0.7
C#C[C@@H]1CC[C@H](Cc2ccccc2)[C@H](C#C)C1: 2.3
C#C[C@@H]1CC[C@@H](Cc2ccccc2)[C@H](C#C)C1: 0.7
C#C[C@@H]1CC[C@@H](Cc2ccccc2)[C@@H](C#C)C1: 0.0

**C5H9FOS**

CS/C=C(\O)CCF: 0.0
C[S@@](=O)[C@H]1CC[C@@H]1F: 20.9

**C14H15ClO**

C=C(C)/C=C\OCC(=C)c1ccc(Cl)cc1: 1.1
C=C(C)/C=C/OCC(=C)c1ccc(Cl)cc1: 0.0